Reaction thermochemistry (calculated, gas phase, 298.15 K, ±0.7 kcal/mol)

| reaction | type | heat of reaction (kcal/mol) | ΔG (kcal/mol) |
| --- | --- | --- | --- |
| N#CC1CCCC(C=O)O1 + O (water) ⇌ NC(=O)C1CCCC(C=O)O1 | addition of water to the C≡N bond | -22.1 | -10.9 |
| N#CC1CCCC(C=O)O1 + NO (hydroxylamine) ⇌ N#CC1CCCC(C=NO)O1 + O (water) | oxime formation | -13.4 | -11.7 |
| N#CC1CCCC(C=O)O1 + C#N (hydrogen cyanide) ⇌ N#CC1CCCC(C(O)C#N)O1 | addition of hydrogen cyanide to the carbonyl group | -15.0 | -3.4 |
| N#CC1CCCC(C=O)O1 + ClCl (chlorine) ⇌ N#CC1OC(C=O)CCC1Cl + Cl (hydrogen chloride) | chlorination of a saturated carbon | -28.5 | -27.8 |